# Conformers (computed, isolated molecules, atoms numbered as in the SMILES, hydrogens last, ±0.1 kcal/mol)

## C=C[C@H]1CC[C@H](c2ccc(N)cc2)C1

{"conformer": "1", "shape": "C1-C2-C3-C4 122°; C5-C6-C7-C8 -67°; C9-C10-N11-H26 28°", "energy_above_the_lowest_kcal_per_mol": 0.00}
{"conformer": "2", "shape": "C1-C2-C3-C4 121°; C5-C6-C7-C8 -60°; C9-C10-N11-H26 28°", "energy_above_the_lowest_kcal_per_mol": 0.03}
{"conformer": "3", "shape": "C1-C2-C3-C4 123°; C5-C6-C7-C8 164°; C9-C10-N11-H26 156°", "energy_above_the_lowest_kcal_per_mol": 0.38}
{"conformer": "4", "shape": "C1-C2-C3-C4 4°; C5-C6-C7-C8 -69°; C9-C10-N11-H26 -28°", "energy_above_the_lowest_kcal_per_mol": 0.75}
{"conformer": "5", "shape": "C1-C2-C3-C4 -128°; C5-C6-C7-C8 -68°; C9-C10-N11-H26 -156°", "energy_above_the_lowest_kcal_per_mol": 0.81}

## C=C[C@H]1CC[C@@H](c2ccc(N)cc2)C1

{"conformer": "1", "shape": "C1-C2-C3-C4 122°; C5-C6-C7-C8 59°; C9-C10-N11-H26 -28°", "energy_above_the_lowest_kcal_per_mol": 0.00}
{"conformer": "2", "shape": "C1-C2-C3-C4 -122°; C5-C6-C7-C8 -122°; C9-C10-N11-H26 -27°", "energy_above_the_lowest_kcal_per_mol": 0.69}
{"conformer": "3", "shape": "C1-C2-C3-C4 121°; C5-C6-C7-C8 -51°; C9-C10-N11-H26 -156°", "energy_above_the_lowest_kcal_per_mol": 0.71}
{"conformer": "4", "shape": "C1-C2-C3-C4 6°; C5-C6-C7-C8 -123°; C9-C10-N11-H26 156°", "energy_above_the_lowest_kcal_per_mol": 0.77}
{"conformer": "5", "shape": "C1-C2-C3-C4 123°; C5-C6-C7-C8 171°; C9-C10-N11-H26 -29°", "energy_above_the_lowest_kcal_per_mol": 0.91}

## C#C[C@H]1CN1C=O

{"conformer": "1", "shape": "C4-N5-C6-O7 -44°", "energy_above_the_lowest_kcal_per_mol": 0.00}
{"conformer": "2", "shape": "C4-N5-C6-O7 40°", "energy_above_the_lowest_kcal_per_mol": 0.41}
{"conformer": "3", "shape": "C4-N5-C6-O7 129°", "energy_above_the_lowest_kcal_per_mol": 1.87}

12
C#C[C@H]1CN1C=O conformer 1, 0.00 kcal/mol
C 1.643 0.010 1.804
C 0.601 0.246 1.246
C -0.648 0.503 0.573
C -0.624 1.044 -0.826
N -1.016 -0.322 -0.579
C -0.189 -1.367 -0.990
O 0.357 -1.413 -2.061
H 2.564 -0.191 2.291
H -1.478 0.766 1.213
H 0.347 1.192 -1.279
H -1.413 1.711 -1.139
H -0.144 -2.179 -0.254

12
C#C[C@H]1CN1C=O conformer 2, 0.41 kcal/mol
C 0.794 2.585 1.043
C 0.413 1.467 0.808
C -0.059 0.130 0.553
C -1.179 -0.140 -0.409
N 0.185 -0.438 -0.774
C 0.592 -1.768 -0.868
O -0.077 -2.652 -1.337
H 1.134 3.571 1.241
H 0.019 -0.557 1.387
H -1.622 0.698 -0.924
H -1.822 -0.984 -0.202
H 1.622 -1.915 -0.518

12
C#C[C@H]1CN1C=O conformer 3, 1.87 kcal/mol
C 1.347 1.998 0.542
C 0.958 0.860 0.604
C 0.487 -0.498 0.693
C -0.995 -0.741 0.763
N -0.240 -1.087 -0.420
C -0.416 -0.448 -1.643
O 0.474 0.025 -2.298
H 1.695 2.999 0.473
H 1.141 -1.187 1.207
H -1.622 0.140 0.721
H -1.368 -1.571 1.345
H -1.460 -0.492 -1.985

## O[C@H](c1ccnnc1)c1cccc2ncccc12

{"conformer": "1", "shape": "H19-O1-C2-C3 177°; O1-C2-C3-C4 17°; O1-C2-C9-C10 -121°", "energy_above_the_lowest_kcal_per_mol": 0.00}
{"conformer": "2", "shape": "H19-O1-C2-C3 178°; O1-C2-C3-C4 -161°; O1-C2-C9-C10 -122°", "energy_above_the_lowest_kcal_per_mol": 0.14}
{"conformer": "3", "shape": "H19-O1-C2-C3 -53°; O1-C2-C3-C4 -74°; O1-C2-C9-C10 13°", "energy_above_the_lowest_kcal_per_mol": 1.41}
{"conformer": "4", "shape": "H19-O1-C2-C3 174°; O1-C2-C3-C4 2°; O1-C2-C9-C10 39°", "energy_above_the_lowest_kcal_per_mol": 1.68}
{"conformer": "5", "shape": "H19-O1-C2-C3 -178°; O1-C2-C3-C4 34°; O1-C2-C9-C10 28°", "energy_above_the_lowest_kcal_per_mol": 1.84}

## FC(F)(F)CC#CCS

{"conformer": "1", "shape": "F1-C2-C5-C6 -180°; C7-C8-S9-H14 -60°", "energy_above_the_lowest_kcal_per_mol": 0.00}
{"conformer": "2", "shape": "F1-C2-C5-C6 -180°; C7-C8-S9-H14 -60°", "energy_above_the_lowest_kcal_per_mol": 0.09}
{"conformer": "3", "shape": "F1-C2-C5-C6 -61°; C7-C8-S9-H14 178°", "energy_above_the_lowest_kcal_per_mol": 0.77}

14
FC(F)(F)CC#CCS conformer 1, 0.00 kcal/mol
F -0.229 2.659 2.489
C -0.545 1.710 1.600
F -1.052 2.320 0.528
F -1.512 0.964 2.136
C 0.680 0.892 1.260
C 0.400 -0.154 0.285
C 0.177 -1.018 -0.523
C -0.102 -2.042 -1.519
S 0.594 -1.665 -3.159
H 1.432 1.582 0.880
H 1.051 0.468 2.192
H -1.173 -2.207 -1.606
H 0.356 -2.986 -1.230
H -0.078 -0.523 -3.335

14
FC(F)(F)CC#CCS conformer 2, 0.09 kcal/mol
F -0.836 -3.473 0.954
C -0.198 -2.298 0.908
F 1.027 -2.525 0.432
F -0.070 -1.862 2.162
C -0.970 -1.325 0.045
C -0.320 -0.023 -0.043
C 0.210 1.057 -0.103
C 0.856 2.357 -0.199
S 0.205 3.387 -1.552
H -1.070 -1.778 -0.940
H -1.965 -1.232 0.478
H 0.678 2.936 0.706
H 1.931 2.243 -0.312
H 0.522 2.538 -2.535

14
FC(F)(F)CC#CCS conformer 3, 0.77 kcal/mol
F 1.976 1.635 1.282
C 2.102 1.471 -0.036
F 2.806 2.509 -0.504
F 2.828 0.371 -0.239
C 0.760 1.401 -0.728
C -0.049 0.284 -0.256
C -0.704 -0.644 0.144
C -1.516 -1.759 0.606
S -3.112 -1.724 -0.281
H 0.953 1.316 -1.797
H 0.255 2.349 -0.549
H -1.692 -1.674 1.676
H -1.008 -2.699 0.401
H -3.600 -2.836 0.281

## CC(C)c1cc2cccc(N)c2[nH]1

{"conformer": "1", "shape": "C1-C2-C4-C5 118°; C9-C10-N11-H25 -130°", "energy_above_the_lowest_kcal_per_mol": 0.00}
{"conformer": "2", "shape": "C1-C2-C4-C5 -64°; C9-C10-N11-H25 8°", "energy_above_the_lowest_kcal_per_mol": 0.72}